# Computed enthalpies of homolysis (gas phase, 298.15 K, ±2 kJ/mol)

## Cc1coc(Cl)c1Cl

| bond | radicals formed | enthalpy of homolysis (kJ/mol) |
| --- | --- | --- |
| C-H | [CH2]c1coc(Cl)c1Cl + hydrogen atom, [H] | 381 |
| C-Cl | Cc1[c]c(Cl)oc1 + chlorine atom, [Cl] | 428 |
| C-Cl | Cc1co[c]c1Cl + chlorine atom, [Cl] | 428 |
| C-C | methyl radical, [CH3] + Clc1[c]coc1Cl | 474 |
| C-H | Cc1[c]oc(Cl)c1Cl + hydrogen atom, [H] | 504 |

## C=CCN=C

| bond | radicals formed | enthalpy of homolysis (kJ/mol) |
| --- | --- | --- |
| C-N | allyl radical, [CH2]C=C + C=[N] | 244 |
| C-H | C=C[CH]N=C + hydrogen atom, [H] | 317 |
| C-C | vinyl radical, [CH]=C + [CH2]N=C | 367 |
| C-H | [CH]=NCC=C + hydrogen atom, [H] | 406 |
| C-H | C=[C]CN=C + hydrogen atom, [H] | 456 |
| C-H | [CH]=CCN=C + hydrogen atom, [H] | 467 |

## COP(C)(=O)OCC1CC1

| bond | radicals formed | enthalpy of homolysis (kJ/mol) |
| --- | --- | --- |
| C-O | methyl radical, [CH3] + CP([O])(=O)OCC1CC1 | 377 |
| C-O | COP(C)([O])=O + [CH2]C1CC1 | 380 |
| C-P | CO[P](=O)OCC1CC1 + methyl radical, [CH3] | 395 |
| C-H | COP(C)(=O)O[CH]C1CC1 + hydrogen atom, [H] | 406 |
| C-C | [CH2]OP(C)(=O)OC + [CH]1CC1 | 418 |
| C-H | [CH2]OP(C)(=O)OCC1CC1 + hydrogen atom, [H] | 419 |
| C-H | [CH2]P(=O)(OC)OCC1CC1 + hydrogen atom, [H] | 435 |
| C-H | COP(C)(=O)OC[C]1CC1 + hydrogen atom, [H] | 450 |
| C-H | COP(C)(=O)OCC1[CH]C1 + hydrogen atom, [H] | 456 |
| O-P | methoxy radical, C[O] + C[P](=O)OCC1CC1 | 463 |
| O-P | CO[P](C)=O + [O]CC1CC1 | 466 |

## COCC(=C=O)C1CCC1

| bond | radicals formed | enthalpy of homolysis (kJ/mol) |
| --- | --- | --- |
| C-O | methoxy radical, C[O] + [CH2]C(=C=O)C1CCC1 | 315 |
| C-O | methyl radical, [CH3] + [O]CC(=C=O)C1CCC1 | 357 |
| C-C | [CH2]OC + O=C=[C]C1CCC1 | 363 |
| C-H | CO[CH]C(=C=O)C1CCC1 + hydrogen atom, [H] | 375 |
| C-H | COCC(=C=O)[C]1CCC1 + hydrogen atom, [H] | 376 |
| C-C | COC[C]=C=O + [CH]1CCC1 | 387 |
| C-H | [CH2]OCC(=C=O)C1CCC1 + hydrogen atom, [H] | 404 |
| C-H | COCC(=C=O)C1C[CH]C1 + hydrogen atom, [H] | 420 |
| C-H | COCC(=C=O)C1[CH]CC1 + hydrogen atom, [H] | 423 |

## O=C(O)C(Cc1ccccc1)C(=O)O

| bond | radicals formed | enthalpy of homolysis (kJ/mol) |
| --- | --- | --- |
| C-C | O=C(O)[CH]C(=O)O + benzyl radical, [CH2]c1ccccc1 | 296 |
| C-C | O=[C]O + O=C(O)[CH]Cc1ccccc1 | 352 |
| C-H | O=C(O)[C](Cc1ccccc1)C(=O)O + hydrogen atom, [H] | 369 |
| C-H | O=C(O)C([CH]c1ccccc1)C(=O)O + hydrogen atom, [H] | 384 |
| C-C | [CH2]C(C(=O)O)C(=O)O + phenyl radical, [c]1ccccc1 | 437 |
| C-O | O=[C]C(Cc1ccccc1)C(=O)O + hydroxyl radical, [OH] | 457 |
| O-H | [O]C(=O)C(Cc1ccccc1)C(=O)O + hydrogen atom, [H] | 464 |
| C-H | O=C(O)C(Cc1[c]cccc1)C(=O)O + hydrogen atom, [H] | 471 |
| C-H | O=C(O)C(Cc1c[c]ccc1)C(=O)O + hydrogen atom, [H] | 472 |
| C-H | O=C(O)C(Cc1cc[c]cc1)C(=O)O + hydrogen atom, [H] | 473 |

## CC(C)N1CCOC(Cc2ccccc2)C1

| bond | radicals formed | enthalpy of homolysis (kJ/mol) |
| --- | --- | --- |
| C-C | CC(C)N1C[CH]OCC1 + benzyl radical, [CH2]c1ccccc1 | 325 |
| C-N | isopropyl radical, C[CH]C + c1ccc(CC2C[N]CCO2)cc1 | 330 |
| C-C | methyl radical, [CH3] + C[CH]N1CCOC(Cc2ccccc2)C1 | 340 |
| C-H | CC(C)N1CCOC([CH]c2ccccc2)C1 + hydrogen atom, [H] | 374 |
| C-H | CC(C)N1[CH]COC(Cc2ccccc2)C1 + hydrogen atom, [H] | 385 |
| C-H | C[C](C)N1CCOC(Cc2ccccc2)C1 + hydrogen atom, [H] | 385 |
| C-H | CC(C)N1[CH]C(Cc2ccccc2)OCC1 + hydrogen atom, [H] | 387 |
| C-H | CC(C)N1CCO[C](Cc2ccccc2)C1 + hydrogen atom, [H] | 402 |
| C-H | CC(C)N1C[CH]OC(Cc2ccccc2)C1 + hydrogen atom, [H] | 406 |
| C-H | [CH2]C(C)N1CCOC(Cc2ccccc2)C1 + hydrogen atom, [H] | 424 |
| C-C | [CH2]C1CN(C(C)C)CCO1 + phenyl radical, [c]1ccccc1 | 437 |
| C-H | CC(C)N1CCOC(Cc2c[c]ccc2)C1 + hydrogen atom, [H] | 471 |
| C-H | CC(C)N1CCOC(Cc2[c]cccc2)C1 + hydrogen atom, [H] | 471 |
| C-H | CC(C)N1CCOC(Cc2cc[c]cc2)C1 + hydrogen atom, [H] | 472 |

## NC(C(=O)OCBr)C(F)(F)F

| bond | radicals formed | enthalpy of homolysis (kJ/mol) |
| --- | --- | --- |
| C-Br | [CH2]OC(=O)C(N)C(F)(F)F + bromine atom, [Br] | 283 |
| C-C | N[CH]C(=O)OCBr + F[C](F)F | 315 |
| C-C | N[CH]C(F)(F)F + O=[C]OCBr | 345 |
| C-H | N[C](C(=O)OCBr)C(F)(F)F + hydrogen atom, [H] | 348 |
| C-N | amino radical, [NH2] + O=C([CH]C(F)(F)F)OCBr | 366 |
| C-O | NC(C([O])=O)C(F)(F)F + [CH2]Br | 368 |
| C-O | NC([C]=O)C(F)(F)F + [O]CBr | 403 |
| C-H | NC(C(=O)O[CH]Br)C(F)(F)F + hydrogen atom, [H] | 418 |
| N-H | [NH]C(C(=O)OCBr)C(F)(F)F + hydrogen atom, [H] | 436 |
| C-F | NC([C](F)F)C(=O)OCBr + fluorine atom, [F] | 532 |

## C#CCNCC(C)(C)C

| bond | radicals formed | enthalpy of homolysis (kJ/mol) |
| --- | --- | --- |
| C-N | C#C[CH2] + CC(C)(C)C[NH] | 292 |
| C-C | C#CCN[CH2] + tert-butyl radical, C[C](C)C | 337 |
| C-H | C#C[CH]NCC(C)(C)C + hydrogen atom, [H] | 340 |
| C-N | C#CC[NH] + [CH2]C(C)(C)C | 354 |
| C-C | C#CCNC[C](C)C + methyl radical, [CH3] | 364 |
| C-H | C#CCN[CH]C(C)(C)C + hydrogen atom, [H] | 392 |
| N-H | C#CC[N]CC(C)(C)C + hydrogen atom, [H] | 399 |
| C-H | C#CCNCC([CH2])(C)C + hydrogen atom, [H] | 428 |
| C-C | [C]#C + [CH2]NCC(C)(C)C | 488 |
| C-H | [C]#CCNCC(C)(C)C + hydrogen atom, [H] | 554 |